Computed bonds broken and formed (isolated molecules, 298.15 K, bond dissociation enthalpies in kJ/mol, from a machine-learned potential, ±2 kJ/mol):

O=C(Cc1ccncc1)C(=O)Cc1ccncc1 + bromine (BrBr) → 2 O=C(Br)Cc1ccncc1; broken C-C in O=C(Cc1ccncc1)C(=O)Cc1ccncc1 324.5, Br-Br in bromine (BrBr) 192.5; formed C-Br in O=C(Br)Cc1ccncc1 288.7, C-Br in O=C(Br)Cc1ccncc1 288.7; ΔH 517.0 - 577.4 = -60.4 kJ/mol

O=C(O)CC(=O)C(=O)CC1CC1 + hydrogen chloride (Cl) → chlorocyclopropane (ClC1CC1) + CC(=O)C(=O)CC(=O)O; broken C-C in O=C(O)CC(=O)C(=O)CC1CC1 384.5, Cl-H in hydrogen chloride (Cl) 431.1; formed C-Cl in chlorocyclopropane (ClC1CC1) 383.8, C-H in CC(=O)C(=O)CC(=O)O 399.7; ΔH 815.6 - 783.5 = 32.1 kJ/mol

O=C(O)CC(=O)C(=O)CCCl + hydrogen fluoride (F) → O=C(O)CF + O=CC(=O)CCCl; broken C-C in O=C(O)CC(=O)C(=O)CCCl 332.1, F-H in hydrogen fluoride (F) 570.3; formed C-F in O=C(O)CF 435.2, C-H in O=CC(=O)CCCl 371.8; ΔH 902.4 - 807.0 = 95.4 kJ/mol